Geometry of COC(=O)[C@H]1N[C@@H]1SC, C5H9NO2S, computed (isolated molecules, Å, at the energy minimum)

Rotational constants (GHz): 4.152, 0.612, 0.573

18
COC(=O)[C@H]1N[C@@H]1SC C5H9NO2S
C 1.5451 0.9339 -3.2262
O 0.4696 0.9825 -2.2785
C 0.4891 0.0039 -1.3717
O 1.3119 -0.8793 -1.3385
C -0.6262 0.1332 -0.3969
N -1.0094 -1.0829 0.3241
C -0.2560 -0.0536 1.0318
S -1.1163 0.8823 2.2651
C -1.2716 -0.4244 3.4960
H 1.5315 -0.0113 -3.7612
H 2.4973 1.0429 -2.7146
H 1.3735 1.7633 -3.9016
H -1.4283 0.8080 -0.6522
H -0.3555 -1.8132 0.0486
H 0.7884 -0.2641 1.2283
H -0.2941 -0.7391 3.8539
H -1.8404 -0.0155 4.3270
H -1.8085 -1.2667 3.0667